Isomers of C8H15NOS, computed (gas phase, 298.15 K, machine-learned potential, ±0.2 kcal/mol)

{"isomer": "C=C[C@@H](N/C=C\\CCO)SC", "relative_enthalpy_kcal_per_mol": 0.0}
{"isomer": "C=C[C@@H](N/C=C/CCO)SC", "relative_enthalpy_kcal_per_mol": 0.8}